Relaxed molecules: calculated positions (pm); atoms in no particular order

22
C6H12O3S
C -22.9 -73.5 -66.2
H -190.7 -59.4 344.2
O 88.8 16.1 -35.9
C -151.4 -24.1 -0.2
H -268.5 -158.6 209.1
C -138.8 -4.1 147.6
H 273.3 291.5 -134.8
H -35.2 -72.7 -174.5
H 36.8 -208.5 89.7
O 39.4 151.9 -233.7
H 295.6 181.2 3.7
H -74.0 76.6 179.5
C -202.3 -78.1 238.4
C 259.6 190.1 -98.4
S 86.8 160.6 -99.3
O 24.0 251.3 -9.1
H -229.1 -97.8 -21.7
H -181.2 69.5 -47.6
C 21.8 -209.2 -18.1
H 308.0 118.4 -164.0
H -54.8 -283.0 -41.8
H 114.5 -238.4 -66.9

Bonds of each atom but hydrogen, with their lengths:
C1: O3 146.4, C4 152.7, H8 109.0, C19 150.8
O3: C1 146.4, S15 157.8
C4: C1 152.7, C6 149.7, H17 109.2, H18 109.1
C6: C4 149.7, H12 108.3, C13 133.2
O10: S15 142.8
C13: H2 108.1, H5 108.3, C6 133.2
C14: H7 108.6, H11 108.6, S15 175.3, H20 108.6
S15: O3 157.8, O10 142.8, C14 175.3, O16 142.5
O16: S15 142.5
C19: C1 150.8, H9 108.8, H21 109.0, H22 108.8

Double bonds: C6=C13, O10=S15, S15=O16

C1 [C@H]: H8, C19, O3 anticlockwise seen from C4

SMILES: C=CC[C@H](C)OS(C)(=O)=O

Atoms in the order of the SMILES: C13, C6, C4, C1, C19, O3, S15, C14, O10, O16


29
C12H14N2O
O 225.0 -450.8 -359.9
C -14.5 120.1 299.1
C -41.1 100.9 163.2
N 4.9 -223.1 -200.0
C 46.1 -356.7 -236.6
C -43.3 240.0 362.5
H 214.0 -263.6 -528.3
H 45.7 -223.7 -480.4
N -134.9 464.3 354.8
H -83.1 483.9 438.7
C -100.1 345.5 291.2
H -41.1 -410.0 -275.7
C 147.2 -242.4 -445.4
C 16.2 -191.4 -76.8
H 29.8 39.5 356.0
C 148.5 -357.7 -349.3
H 55.2 -262.4 -2.8
H -21.9 251.9 467.9
H -140.0 544.6 294.5
C -98.8 207.3 92.7
H -173.0 407.8 98.7
C -7.7 -26.8 101.3
H 33.4 -101.6 168.5
H -61.2 8.3 -101.9
C -21.7 -60.4 -28.2
H -121.4 196.6 -12.4
H 87.0 -415.2 -153.4
H 178.7 -152.0 -393.4
C -127.8 327.2 155.2

Bonds of each atom but hydrogen, with their lengths:
O1: C16 121.0
C2: C3 139.8, C6 138.7, H15 108.2
C3: C2 139.8, C20 140.1, C22 145.8
N4: C5 144.5, C14 127.7
C5: N4 144.5, H12 109.4, C16 152.3, H27 109.6
C6: C2 138.7, C11 139.4, H18 108.2
N9: H10 100.5, C11 139.2, H19 100.5
C11: C6 139.4, N9 139.2, C29 140.0
C13: H7 108.6, H8 109.0, C16 150.1, H28 108.9
C14: N4 127.7, H17 109.7, C25 144.8
C16: O1 121.0, C5 152.3, C13 150.1
C20: C3 140.1, H26 108.0, C29 138.3
C22: C3 145.8, H23 108.6, C25 134.5
C25: C14 144.8, C22 134.5, H24 108.2
C29: C11 140.0, C20 138.3, H21 108.3

Double bonds: O1=C16, N4=C14, C22=C25
Aromatic bonds: C2:C3, C2:C6, C3:C20, C6:C11, C11:C29, C20:C29

N4=C14 E: C5 and C25 on opposite sides
C25=C22 E: C14 and C3 on opposite sides

SMILES: CC(=O)C/N=C/C=C/c1ccc(N)cc1

Atoms in the order of the SMILES: C13, C16, O1, C5, N4, C14, C25, C22, C3, C20, C29, C11, N9, C6, C2


27
C10H13O3P
H 103.9 -205.1 97.3
H 136.6 217.6 -189.1
C -15.6 -396.4 93.2
C 103.7 52.6 -53.1
H -183.8 -514.7 5.1
O -150.8 -324.7 -68.6
C -60.7 -224.1 -41.8
H 227.0 256.6 208.1
H 264.7 189.6 -69.8
H -121.8 199.3 39.6
H -125.1 317.4 -93.0
C 156.8 189.7 -85.7
C -81.2 -106.5 -125.1
C 120.0 259.1 188.5
O -185.5 -116.6 -211.1
C -91.3 299.4 9.1
H 73.8 326.4 260.7
C -12.4 10.3 -130.4
C -121.3 -427.9 14.4
C 24.1 -264.3 57.2
P 90.1 327.1 20.9
H -226.1 -203.3 -200.8
H 79.8 158.7 201.3
O 156.2 -13.3 35.8
H -140.2 372.4 73.5
H 29.0 -459.5 168.0
H -49.9 80.1 -204.0

Bonds of each atom but hydrogen, with their lengths:
C3: C19 135.6, C20 142.6, H26 107.5
C4: C12 150.6, C18 145.8, O24 122.5
O6: C7 137.7, C19 135.7
C7: O6 137.7, C13 145.6, C20 136.4
C12: H2 109.0, C4 150.6, H9 109.1, P21 186.3
C13: C7 145.6, O15 135.6, C18 135.7
C14: H8 108.8, H17 109.0, P21 183.3, H23 108.9
O15: C13 135.6, H22 96.3
C16: H10 109.0, H11 109.0, P21 183.9, H25 108.9
C18: C4 145.8, C13 135.7, H27 108.1
C19: C3 135.6, H5 107.4, O6 135.7
C20: H1 107.1, C3 142.6, C7 136.4
P21: C12 186.3, C14 183.3, C16 183.9
O24: C4 122.5

Double bonds: C4=O24, C13=C18
Aromatic bonds: C3:C19, C3:C20, O6:C7, O6:C19, C7:C20

C18=C13 E: C4 and O15 on opposite sides

SMILES: CP(C)CC(=O)/C=C(/O)c1ccco1

Atoms in the order of the SMILES: C16, P21, C14, C12, C4, O24, C18, C13, O15, C7, C20, C3, C19, O6


17
C5H8F2O2
O 145.6 -161.3 10.2
C -33.0 58.1 -91.2
O -45.2 -56.8 -172.0
F -143.4 262.5 -60.4
C 138.3 -161.5 153.4
H 14.6 -123.7 -136.6
H -92.2 -46.0 85.5
H -23.9 114.1 116.3
H -182.9 148.5 -219.8
H 232.3 -182.4 202.7
H 50.1 121.0 -125.5
C -14.0 23.7 55.9
F -265.1 81.5 -51.9
H 50.8 -210.2 194.3
C 121.3 -36.9 79.2
C -159.0 138.4 -114.1
H 205.9 30.8 74.0

Bonds of each atom but hydrogen, with their lengths:
O1: C5 143.4, C15 144.3
C2: O3 141.0, H11 109.7, C12 152.3, C16 151.2
O3: C2 141.0, H6 96.5
F4: C16 136.1
C5: O1 143.4, H10 108.2, H14 108.2, C15 146.0
C12: C2 152.3, H7 108.9, H8 109.2, C15 150.1
F13: C16 135.5
C15: O1 144.3, C5 146.0, C12 150.1, H17 108.5
C16: C2 151.2, F4 136.1, H9 108.8, F13 135.5

C2 [C@H]: H11, C12, C16 anticlockwise seen from O3

SMILES: O[C@H](C[C@H]1CO1)C(F)F

Atoms in the order of the SMILES: O3, C2, C12, C15, C5, O1, C16, F4, F13


33
C16H15NO
C -148.8 402.1 381.7
H -272.3 57.8 257.9
C -201.1 39.5 178.5
H -126.1 188.0 378.2
C 124.4 -380.1 -290.4
C -160.5 269.7 182.4
H -209.0 -168.2 191.3
C 242.4 -306.0 -301.0
H 356.7 -147.9 -212.6
C 342.4 -336.6 -408.9
H 194.0 -101.3 -33.6
O -155.5 150.4 113.9
H 104.7 -459.2 -361.6
H 386.2 -435.5 -394.7
H 423.3 -263.7 -409.2
C 173.0 -178.1 -106.9
C -178.6 384.3 105.8
H -57.6 -413.5 -180.5
H -136.3 408.6 488.9
C -144.1 277.4 320.0
H 295.5 -335.4 -507.2
H -170.9 613.9 355.2
C -167.8 517.4 306.7
N -41.4 -231.5 2.7
C -69.1 -110.7 35.4
C -164.3 -83.6 141.0
H -23.8 -25.1 -15.2
C 265.2 -205.5 -207.4
C 32.8 -355.1 -189.5
H -190.3 374.6 -1.1
H -196.2 597.2 109.3
C -181.8 508.0 168.5
C 55.1 -252.1 -97.9

Bonds of each atom but hydrogen, with their lengths:
C1: H19 108.1, C20 139.2, C23 138.9
C3: H2 108.2, O12 136.2, C26 133.8
C5: C8 139.7, H13 108.2, C29 138.6
C6: O12 137.7, C17 139.0, C20 138.8
C8: C5 139.7, C10 150.3, C28 139.2
C10: C8 150.3, H14 109.1, H15 108.9, H21 108.9
O12: C3 136.2, C6 137.7
C16: H11 108.2, C28 139.1, C33 139.5
C17: C6 139.0, H30 108.0, C32 138.7
C20: C1 139.2, H4 108.2, C6 138.8
C23: C1 138.9, H22 108.0, C32 139.2
N24: C25 128.2, C33 140.9
C25: N24 128.2, C26 144.7, H27 109.3
C26: C3 133.8, H7 108.1, C25 144.7
C28: C8 139.2, H9 108.2, C16 139.1
C29: C5 138.6, H18 108.0, C33 139.6
C32: C17 138.7, C23 139.2, H31 108.0
C33: C16 139.5, N24 140.9, C29 139.6

Double bonds: C3=C26, N24=C25
Aromatic bonds: C1:C20, C1:C23, C5:C8, C5:C29, C6:C17, C6:C20, C8:C28, C16:C28, C16:C33, C17:C32, C23:C32, C29:C33

N24=C25 E: C33 and C26 on opposite sides
C26=C3 Z: C25 and O12 on the same side

SMILES: Cc1ccc(/N=C/C=C\Oc2ccccc2)cc1

Atoms in the order of the SMILES: C10, C8, C28, C16, C33, N24, C25, C26, C3, O12, C6, C17, C32, C23, C1, C20, C29, C5


25
C11H12OS
H -412.8 -66.3 -28.7
C -269.4 -190.0 61.9
H 49.8 187.1 145.3
C 71.4 118.8 64.7
C 164.1 150.8 -34.1
H -86.2 -235.8 160.7
H -151.6 -366.2 63.5
H 140.9 -129.7 -222.6
H -67.8 -24.9 136.0
C 28.0 -94.9 -43.6
C -313.7 -109.0 -34.0
H 261.4 86.9 -213.5
H -253.2 -83.8 -119.9
H 235.5 318.0 162.5
H 277.3 443.8 44.2
H 107.9 394.1 64.3
C 211.5 360.1 64.9
C -135.3 -258.3 65.6
C -43.7 -223.2 -49.2
H -334.2 -212.9 145.9
O 234.7 266.0 -38.4
C 188.9 60.2 -137.9
C 5.0 -3.2 59.2
S -30.0 -327.7 -174.4
C 122.0 -59.9 -142.4

Bonds of each atom but hydrogen, with their lengths:
C2: C11 133.1, C18 150.5, H20 108.5
C4: H3 107.8, C5 139.2, C23 139.0
C5: C4 139.2, O21 135.2, C22 140.0
C10: C19 147.1, C23 139.7, C25 140.8
C11: H1 108.0, C2 133.1, H13 108.0
C17: H14 109.0, H15 108.5, H16 109.0, O21 141.6
C18: C2 150.5, H6 109.4, H7 109.1, C19 151.0
C19: C10 147.1, C18 151.0, S24 163.7
O21: C5 135.2, C17 141.6
C22: C5 140.0, H12 108.1, C25 137.5
C23: C4 139.0, H9 108.0, C10 139.7
S24: C19 163.7
C25: H8 108.0, C10 140.8, C22 137.5

Double bonds: C2=C11, C19=S24
Aromatic bonds: C4:C5, C4:C23, C5:C22, C10:C23, C10:C25, C22:C25

SMILES: C=CCC(=S)c1ccc(OC)cc1

Atoms in the order of the SMILES: C11, C2, C18, C19, S24, C10, C25, C22, C5, O21, C17, C4, C23


27
C10H12O5
H -511.2 -240.7 -71.9
C -85.0 -43.3 -18.2
O 181.1 114.8 -131.7
H -355.2 -377.5 105.4
C -210.9 -122.9 -18.3
H 481.4 199.4 -106.1
O 71.8 207.2 140.0
C -328.3 -109.2 -84.3
C 204.7 13.3 105.2
C 382.9 244.7 -113.2
C -336.7 -289.1 47.3
H -351.7 -31.2 -154.3
O 305.5 99.2 54.0
O -213.6 -232.2 63.1
H 241.2 -21.0 201.9
H 380.9 331.2 -47.3
C 73.0 87.3 125.8
C 278.5 147.7 -68.3
H -134.1 62.4 163.3
C -51.4 2.9 125.1
O -105.4 65.4 -104.8
H -3.7 -106.7 -55.4
C -410.7 -218.4 -41.1
H -18.7 100.1 -128.6
H 362.3 275.1 -215.2
H -37.7 -85.6 187.6
H 191.2 -72.8 39.8

Bonds of each atom but hydrogen, with their lengths:
C2: C5 149.0, C20 154.3, O21 140.5, H22 109.6
O3: C18 120.8
C5: C2 149.0, C8 135.4, O14 136.3
O7: C17 120.7
C8: C5 135.4, H12 107.4, C23 143.5
C9: O13 142.0, H15 108.9, C17 152.5, H27 109.0
C10: H6 108.6, H16 108.8, C18 149.4, H25 108.4
C11: H4 107.4, O14 136.5, C23 135.2
O13: C9 142.0, C18 134.3
O14: C5 136.3, C11 136.5
C17: O7 120.7, C9 152.5, C20 150.3
C18: O3 120.8, C10 149.4, O13 134.3
C20: C2 154.3, C17 150.3, H19 108.8, H26 109.2
O21: C2 140.5, H24 96.4
C23: H1 107.5, C8 143.5, C11 135.2

Double bonds: O3=C18, O7=C17
Aromatic bonds: C5:C8, C5:O14, C8:C23, C11:O14, C11:C23

C2 [C@H]: H22, O21, C5 anticlockwise seen from C20

SMILES: CC(=O)OCC(=O)C[C@H](O)c1ccco1

Atoms in the order of the SMILES: C10, C18, O3, O13, C9, C17, O7, C20, C2, O21, C5, C8, C23, C11, O14


16
C4H8BNO2
H 52.5 184.8 -31.4
C -152.5 114.0 60.9
O -203.1 -59.0 206.0
H 169.2 20.2 -201.0
H -216.3 168.2 -8.9
C 47.7 -49.8 -26.5
C 199.0 -63.4 0.3
N -222.4 -12.1 94.8
B -10.8 87.7 -2.7
H 251.0 24.4 35.2
H 228.9 -156.2 46.4
H -9.2 -139.1 -4.1
H -143.1 171.2 153.1
H 148.2 -160.6 -190.4
O -290.0 -64.3 7.4
C 150.8 -65.9 -138.8

Bonds of each atom but hydrogen, with their lengths:
C2: H5 109.0, N8 148.1, B9 157.5, H13 108.9
O3: N8 122.2
C6: C7 154.3, B9 151.3, H12 108.2, C16 153.3
C7: C6 154.3, H10 107.8, H11 107.8, C16 147.2
N8: C2 148.1, O3 122.2, O15 122.2
B9: H1 119.4, C2 157.5, C6 151.3
O15: N8 122.2
C16: H4 107.8, C6 153.3, C7 147.2, H14 107.9

Double bond: N8=O15

SMILES: O=[N+]([O-])CBC1CC1

Atoms in the order of the SMILES: O15, N8, O3, C2, B9, C6, C16, C7